# Calculated geometry of C/C(=C/[C@H]1CO1)[S@](C)=O, C6H10O2S (isolated molecules, Å, at the energy minimum)

Rotational constants (GHz): 2.154, 1.130, 0.921

19
C/C(=C/[C@H]1CO1)[S@](C)=O
C -1.017 0.846 -0.238
C -0.714 -0.321 0.340
H 1.054 2.091 1.190
H -1.695 -1.513 1.818
O 0.822 -1.889 1.786
C -1.742 -1.331 0.747
H 1.279 3.500 0.022
H -2.065 1.046 -0.437
O 1.288 1.564 -0.850
S 0.975 -0.798 0.792
H -2.734 -0.979 0.475
C -0.091 1.911 -0.681
C 0.946 2.483 0.187
H 0.619 -2.363 -0.971
C 1.368 -1.598 -0.773
H -1.558 -2.290 0.262
H -0.477 2.546 -1.470
H 2.344 -2.058 -0.640
H 1.399 -0.847 -1.556